**Electron affinities of radicals (calculated, isolated molecules, 298.15 K, ±3 kJ/mol)**

radical: anion; electron affinity (kJ/mol)
O=C([CH]c1ccccc1)OCC(F)(F)F: O=C([CH-]c1ccccc1)OCC(F)(F)F; 227
O=C([CH]c1ccccc1)OCBr: O=C([CH-]c1ccccc1)OCBr; 244
O=C([CH]c1ccc([N+](=O)[O-])cc1)OCC1CO1: O=C([CH-]c1ccc([N+](=O)[O-])cc1)OCC1CO1; 283